Acidities (computed, isolated molecules, 298.15 K, from a machine-learned potential, ±0.03 eV)

**O=Cc1c[nH]c2cc(CO)ccc12**

ion formed: atom, deprotonation enthalpy (eV)
- O=Cc1c[n-]c2cc(CO)ccc12: N, 14.349
- O=Cc1c[nH]c2cc(C[O-])ccc12: O, 15.801

**O=Cc1c[nH]c2cc(Cc3ccccc3)ccc12**

- O=Cc1c[n-]c2cc(Cc3ccccc3)ccc12: N, 14.448

**O=Cc1c[nH]c2cc(F)ccc12**

- O=Cc1c[n-]c2cc(F)ccc12: N, 14.352

**O=Cc1c[nH]c2cc([N+](=O)[O-])ccc12**

- O=Cc1c[n-]c2cc([N+](=O)[O-])ccc12: N, 13.956

**O=Cc1ccc2c(-c3ccccc3)c[nH]c2c1**

- O=Cc1ccc2c(-c3ccccc3)c[n-]c2c1: N, 14.447

**O=Cc1ccc2c(C(=O)O)c[nH]c2c1**

- O=Cc1ccc2c(C(=O)O)c[n-]c2c1: N, 14.192
- O=Cc1ccc2c(C(=O)[O-])c[nH]c2c1: O, 14.625